Distorted molecules, computed positions (bohr), relaxed positions (bohr), forces (hartree/bohr, ±0.00018) and work on the way back, half of force times distance (hartree). Atoms in the order of the SMILES, hydrogens last

**C=C([C@@H]1CO1)[Si](C)(C)C**

23
positions, relaxed positions, forces, work
C 0.092 1.523 3.665 0.057 1.394 3.974 0.3866 0.3270 0.8662 0.1060
C -0.609 0.770 2.066 -0.791 0.617 1.719 -0.3696 -0.3371 -0.8606 0.2087
C -3.495 1.336 1.105 -3.450 1.150 0.977 0.1374 -0.1498 -0.1054 0.0238
C -4.188 3.768 0.145 -4.252 3.691 0.208 -0.0243 0.0400 -0.0369 -0.0019
O -5.116 2.383 2.378 -4.940 2.688 2.619 -0.1015 0.1075 0.1014 0.0197
Si 1.312 -0.837 -0.900 1.275 -1.078 -0.605 -0.0007 -0.0656 0.1564 0.0310
C 4.590 -1.529 0.993 4.472 -1.565 0.797 -0.0017 0.0134 -0.1132 0.0110
C -0.021 -4.003 -1.288 -0.183 -4.195 -1.402 -0.0602 -0.0819 -0.0266 0.0143
C 1.468 0.816 -3.599 1.507 0.880 -3.534 -0.0066 0.0167 -0.0703 -0.0019
H 2.118 0.808 4.655 1.988 1.061 4.558 -0.0381 0.0276 -0.0282 0.0073
H -0.953 2.433 5.285 -1.173 2.380 5.280 0.0049 0.0011 -0.0181 -0.0005
H -3.972 -0.488 0.183 -4.494 -0.426 0.178 -0.0088 0.0105 -0.0030 0.0026
H -2.615 5.067 0.334 -2.871 5.199 0.275 -0.0082 0.0097 0.0166 0.0012
H -5.724 4.588 -1.270 -5.803 3.921 -1.107 0.0321 -0.0374 0.0311 0.0137
H 5.421 0.509 0.976 5.388 0.229 1.233 -0.0027 -0.0450 0.0187 0.0087
H 4.240 -2.774 2.552 4.374 -2.674 2.533 0.0048 0.0087 0.0143 0.0006
H 5.644 -2.829 -0.699 5.680 -2.579 -0.530 -0.0197 0.0374 0.0489 0.0085
H -2.039 -4.455 -2.474 -2.026 -3.965 -2.296 0.0412 0.0268 0.0416 0.0105
H 0.942 -5.204 -2.701 1.017 -5.243 -2.713 0.0172 0.0095 0.0048 0.0004
H -0.066 -5.413 0.430 -0.439 -5.350 0.286 -0.0017 0.0357 -0.0270 0.0034
H 2.840 -0.142 -4.830 2.620 -0.078 -4.982 -0.0126 0.0077 -0.0074 0.0022
H 2.208 2.501 -3.004 2.399 2.695 -3.143 0.0292 0.0500 0.0079 0.0071
H -0.373 1.393 -4.321 -0.360 1.251 -4.326 0.0028 -0.0122 -0.0113 0.0009

Sum of the work: 0.4773 hartree. Energy above the relaxed shape: 0.3986 hartree

**C=C/C=C\COCC=C**

21
positions, relaxed positions, forces, work
C -5.150 -2.576 -0.861 -5.225 -2.634 -0.877 -0.0237 -0.0289 -0.0020 0.0017
C -3.496 -1.064 0.171 -3.480 -1.044 0.030 -0.0054 0.0612 -0.0491 0.0040
C -3.222 1.480 -0.909 -3.210 1.536 -0.879 0.0644 0.0596 0.0421 0.0027
C -1.340 3.372 -0.027 -1.489 3.234 -0.108 -0.1200 -0.0662 -0.0773 0.0166
C 0.569 2.891 1.787 0.535 2.829 1.827 0.0150 -0.0339 0.0443 0.0017
O 2.962 3.064 0.777 2.983 3.121 0.754 0.0324 0.0045 -0.0150 0.0006
C 3.682 0.998 -0.867 3.668 1.087 -0.858 0.0309 0.0441 0.0110 0.0018
C 4.233 -1.300 0.607 4.188 -1.291 0.584 -0.0147 -0.0551 0.0017 0.0001
C 3.028 -3.588 0.054 3.066 -3.491 0.100 0.0399 0.0574 0.0229 0.0041
H -5.410 -4.437 -0.169 -5.383 -4.548 -0.183 -0.0009 -0.0163 0.0049 0.0009
H -6.422 -2.041 -2.337 -6.535 -2.047 -2.334 -0.0021 0.0075 -0.0066 0.0001
H -2.221 -1.537 1.524 -2.198 -1.701 1.481 0.0298 -0.0197 0.0404 0.0011
H -4.543 2.100 -2.363 -4.544 2.103 -2.328 0.0026 -0.0030 0.0039 0.0001
H -1.648 5.155 -1.040 -1.485 5.085 -0.987 0.0149 -0.0028 0.0110 0.0016
H 0.431 4.282 3.232 0.414 4.278 3.284 0.0047 0.0153 0.0151 0.0003
H 0.480 1.024 2.842 0.365 0.989 2.743 -0.0120 0.0164 -0.0149 0.0011
H 5.363 1.898 -1.828 5.369 1.723 -1.826 -0.0121 -0.0193 0.0099 0.0017
H 2.300 0.745 -2.286 2.200 0.747 -2.276 -0.0192 -0.0088 -0.0151 0.0009
H 5.584 -1.146 2.232 5.573 -1.144 2.087 -0.0138 -0.0022 -0.0196 0.0015
H 1.677 -3.606 -1.455 1.665 -3.653 -1.381 -0.0041 -0.0068 -0.0036 0.0001
H 3.570 -5.232 1.139 3.524 -5.181 1.150 -0.0067 -0.0029 -0.0040 0.0001

Sum of the work: 0.0427 hartree. Energy above the relaxed shape: 0.0446 hartree